Calculated geometry and vibrations (gas phase, Å, at the energy minimum):

Nc1ccccc1OC(F)(F)F, C7H6F3NO:

18
Nc1ccccc1OC(F)(F)F C7H6F3NO
C 0.1608 0.4027 0.3474
C -1.0472 0.5688 -2.1152
H -1.5277 0.6233 -3.0815
C -0.9911 -0.3523 0.1248
C 0.0930 1.3246 -1.8615
H 0.5053 1.9715 -2.6206
N -1.5592 -1.1095 1.1372
H 1.5786 1.8164 -0.3757
C 0.6964 1.2419 -0.6137
F 2.1934 -0.4000 3.0255
C 1.8295 -0.4208 1.7563
F 1.5998 -1.6910 1.4063
F 2.8526 0.0050 1.0183
C -1.5852 -0.2531 -1.1368
H -2.1196 -1.8807 0.8189
H -2.4811 -0.8255 -1.3372
O 0.7323 0.3483 1.6307
H -0.9306 -1.3697 1.8769

Vibrational wavenumbers, cm⁻¹: 32, 81, 98, 189, 259, 287, 314, 336, 424, 462, 489, 519, 556, 569, 596, 640, 641, 684, 745, 762, 810, 857, 864, 938, 953, 988, 1051, 1082, 1160, 1175, 1208, 1226, 1264, 1294, 1310, 1340, 1351, 1501, 1547, 1642, 1646, 1676, 3179, 3198, 3211, 3224, 3587, 3693
Zero-point energy: 3.450 eV
Entropy at 298.15 K (vibrations below 60 cm^-1 counted as 60): 414.6 J/(mol K)
Rotational constants (GHz): 1.813, 0.698, 0.565

C=C[C@]12CN[C@@]1(N(C)C)O[C@@H](OCC)C2, C11H20N2O2:

35
C=C[C@]12CN[C@@]1(N(C)C)O[C@@H](OCC)C2 C11H20N2O2
H 0.6561 -0.0006 -3.0951
C 0.2141 -0.5538 -0.4251
H 2.7328 -2.6620 2.8621
H -1.9683 1.6423 -1.7840
C 0.3824 0.4702 1.7765
H 2.0278 -1.0120 3.2893
N 1.1937 -1.0553 -1.3231
H 1.4900 -1.5489 -3.3192
H -1.2429 -2.4981 1.1891
H -0.1774 0.5273 2.7073
H 1.3558 -2.7812 0.8711
H -2.9663 3.0070 0.7638
C 2.0583 -1.8557 2.6132
C 0.3051 -0.8875 1.1002
H -1.8882 -0.8532 1.4509
H -1.4496 3.3705 -0.0641
C -1.1365 -1.4458 0.9322
O -1.5569 1.5797 0.9542
H 2.5019 0.6171 -1.4976
H -3.4596 1.2262 -0.9176
C 1.2977 -1.9138 1.5198
C 2.4913 -0.4231 -1.1537
H 3.2304 -0.9882 -1.7197
H 1.4233 0.7307 1.9707
N -1.0771 -1.2276 -0.5326
H -3.2901 2.8129 -1.6689
H -0.1979 -1.5365 -2.7929
H -1.8009 -0.6171 -0.8864
C -2.7534 2.0267 -1.1374
C -0.1785 1.4361 0.7402
C 0.7567 -1.0234 -2.7095
H 0.2898 2.4236 0.7576
C -2.1746 2.5795 0.1496
O 0.1333 0.8811 -0.5174
H 2.7780 -0.4468 -0.1035

Vibrational wavenumbers, cm⁻¹: 46, 67, 87, 98, 103, 112, 166, 173, 225, 242, 251, 258, 285, 307, 335, 373, 379, 390, 411, 434, 469, 523, 576, 599, 647, 688, 700, 772, 790, 805, 841, 910, 925, 933, 953, 967, 983, 1004, 1023, 1029, 1055, 1071, 1074, 1085, 1110, 1117, 1138, 1150, 1157, 1180, 1196, 1209, 1230, 1250, 1273, 1283, 1323, 1332, 1338, 1351, 1369, 1372, 1387, 1394, 1407, 1430, 1435, 1460, 1468, 1484, 1494, 1495, 1505, 1507, 1512, 1514, 1525, 1529, 1687, 2976, 2995, 3019, 3037, 3040, 3060, 3067, 3083, 3086, 3088, 3113, 3116, 3124, 3129, 3140, 3141, 3147, 3158, 3237, 3554
Zero-point energy: 8.374 eV
Entropy at 298.15 K (vibrations below 60 cm^-1 counted as 60): 516.8 J/(mol K)
Rotational constants (GHz): 0.859, 0.536, 0.425

CCC[C@](O)(C=O)OC, C6H12O3:

21
CCC[C@](O)(C=O)OC C6H12O3
H -2.5137 1.6998 -0.8556
O -0.8917 0.4100 -1.1281
H -1.3338 2.1954 -2.0889
H -0.1495 -1.6003 1.2682
H 1.5867 0.2092 1.0243
C -0.9821 1.1197 1.1303
C -0.0819 0.9090 -0.0875
H 0.1298 2.7917 0.1588
H -1.5427 0.2397 1.4764
H -2.4093 0.8112 -2.3869
H 1.3146 -3.5390 0.7232
C 0.9962 -0.1315 0.1706
C 1.6647 -2.5174 0.5855
O -1.1043 2.1991 1.6588
C -1.8353 1.3431 -1.6354
H 2.2578 -2.2454 1.4589
C 0.5017 -1.5547 0.3923
O 0.5165 2.1197 -0.4191
H 2.3259 -2.5038 -0.2811
H 1.6510 -0.0971 -0.7022
H -0.1006 -1.8583 -0.4626

Vibrational wavenumbers, cm⁻¹: 65, 67, 102, 112, 159, 195, 246, 276, 298, 323, 347, 389, 445, 502, 608, 660, 745, 832, 854, 926, 968, 982, 1063, 1101, 1115, 1163, 1181, 1192, 1217, 1235, 1276, 1332, 1336, 1372, 1410, 1420, 1446, 1478, 1483, 1501, 1503, 1509, 1518, 1526, 1771, 3001, 3019, 3036, 3037, 3044, 3084, 3097, 3106, 3117, 3119, 3157, 3716
Zero-point energy: 4.884 eV
Entropy at 298.15 K (vibrations below 60 cm^-1 counted as 60): 426.5 J/(mol K)
Rotational constants (GHz): 2.359, 1.039, 0.906